Calculated geometry (gas phase, Å, at the energy minimum)

26
C8H12F3NO2
H -0.158 -1.561 1.105
H 0.524 1.408 1.311
H 0.888 -0.835 2.329
H -0.362 1.601 -0.919
C -1.467 0.786 1.649
H 1.868 0.793 -1.222
N -2.082 1.897 1.769
C 2.152 -2.201 -0.056
H -1.899 3.704 1.364
O -1.339 2.944 1.196
H 1.034 -0.635 -1.807
C 0.546 -0.747 1.299
H 2.540 -0.247 0.716
F -2.798 -0.852 -2.301
H -2.003 -0.060 2.059
F -2.555 1.247 -1.881
C -0.133 0.588 1.008
C -1.908 0.085 -2.018
C -0.166 0.610 -0.520
O -1.250 -0.275 -0.915
H 1.333 -2.765 -0.506
C 1.175 0.003 -0.937
H 2.980 -2.187 -0.764
H 2.481 -2.736 0.835
F -1.099 0.228 -3.080
C 1.697 -0.793 0.286
SMILES: C[C@@H]1C[C@H](/C=N\O)[C@H](OC(F)(F)F)C1

28
C13H13NO
H 2.930 1.647 -4.042
C 0.614 2.022 -0.983
H -0.649 0.317 0.828
C -1.455 -1.976 1.994
C -2.561 -3.545 3.607
H 2.077 -0.349 -2.891
H -2.738 -4.570 3.901
O -3.870 -2.817 5.423
C -0.288 -0.576 0.330
C -0.675 -1.840 0.897
H 0.807 4.131 -1.275
C 1.797 0.633 -2.531
H -1.822 -1.085 2.485
C 2.283 1.756 -3.181
H -0.036 2.149 -0.128
H 3.228 4.045 -3.934
C 1.940 3.033 -2.734
C -3.194 -2.536 4.454
H -0.306 -2.735 0.405
H 0.830 -1.409 -1.221
C 0.957 0.734 -1.417
H -1.388 -4.117 1.977
C 0.494 -0.483 -0.765
C 1.092 3.148 -1.627
N 2.376 4.167 -3.413
H 2.393 5.008 -2.861
C -1.799 -3.273 2.523
H -3.038 -1.480 4.180
SMILES: Nc1ccc(/C=C/C=C/C=C\C=O)cc1